Vibrations, computed (isolated molecules, harmonic)

C#CCC[C@@H](Br)CF, C6H8BrF

Vibrational wavenumbers, cm⁻¹: 38, 85, 132, 163, 198, 233, 319, 329, 358, 427, 564, 647, 657, 672, 833, 842, 948, 1015, 1048, 1057, 1124, 1145, 1178, 1240, 1248, 1306, 1345, 1368, 1408, 1422, 1481, 1485, 1517, 2175, 3045, 3056, 3070, 3093, 3102, 3118, 3139, 3462
Zero-point energy: 330 kJ/mol
Entropy at 298.15 K (vibrations below 60 cm^-1 counted as 60): 404.3 J/(mol K)
Rotational constants (GHz): 1.365, 1.000, 0.673

CS(=O)(=O)c1ccncc1Br, C6H6BrNO2S

Vibrational wavenumbers, cm⁻¹: 64, 106, 131, 162, 196, 239, 251, 290, 334, 360, 419, 447, 489, 538, 566, 683, 733, 743, 791, 863, 948, 977, 979, 1003, 1040, 1100, 1134, 1189, 1208, 1244, 1293, 1352, 1388, 1424, 1457, 1465, 1489, 1583, 1605, 3061, 3165, 3182, 3190, 3192, 3221
Zero-point energy: 307 kJ/mol
Entropy at 298.15 K (vibrations below 60 cm^-1 counted as 60): 426.6 J/(mol K)
Rotational constants (GHz): 0.860, 0.742, 0.437

CN(C)c1ccc2cc(C3CC3)oc2c1, C13H15NO

Vibrational wavenumbers, cm⁻¹: 39, 43, 75, 117, 124, 172, 200, 222, 245, 257, 314, 346, 388, 410, 446, 462, 501, 551, 574, 645, 652, 683, 740, 751, 789, 798, 819, 837, 838, 843, 902, 920, 946, 949, 969, 993, 1055, 1079, 1084, 1087, 1128, 1131, 1140, 1161, 1168, 1178, 1201, 1213, 1226, 1246, 1267, 1286, 1336, 1375, 1382, 1424, 1447, 1472, 1476, 1483, 1497, 1502, 1515, 1518, 1535, 1546, 1625, 1655, 1679, 2975, 2987, 3088, 3093, 3133, 3142, 3151, 3157, 3170, 3189, 3228, 3237, 3240, 3252, 3259
Zero-point energy: 664 kJ/mol
Entropy at 298.15 K (vibrations below 60 cm^-1 counted as 60): 481.9 J/(mol K)
Rotational constants (GHz): 1.963, 0.281, 0.251

C=CCSC(=O)Cc1ccc(C#N)cc1, C12H11NOS

Vibrational wavenumbers, cm⁻¹: 17, 20, 43, 56, 74, 99, 134, 147, 208, 237, 277, 308, 360, 407, 409, 423, 450, 505, 548, 554, 591, 614, 655, 689, 715, 760, 778, 834, 854, 868, 874, 942, 947, 953, 975, 991, 1021, 1041, 1055, 1119, 1131, 1200, 1208, 1220, 1230, 1240, 1266, 1304, 1320, 1322, 1352, 1440, 1445, 1468, 1479, 1547, 1613, 1659, 1690, 1736, 2281, 3064, 3070, 3124, 3132, 3146, 3176, 3187, 3195, 3211, 3212, 3241
Zero-point energy: 523 kJ/mol
Entropy at 298.15 K (vibrations below 60 cm^-1 counted as 60): 516.7 J/(mol K)
Rotational constants (GHz): 0.932, 0.262, 0.236